## Bond strengths (computed, gas phase, 298.15 K, from a machine-learned potential, ±0.4 kcal/mol)

### Oc1nc(S)c[nH]1

| bond | radicals formed | bond dissociation enthalpy (kcal/mol) |
| --- | --- | --- |
| C-O | hydroxyl radical ([OH]) + Sc1c[nH][c]n1 | 119.4 |
| C-S | Oc1n[c]c[nH]1 + sulfanyl radical ([SH]) | 93.1 |
| O-H | [O]c1nc(S)c[nH]1 + hydrogen atom ([H]) | 75.3 |
| S-H | Oc1nc([S])c[nH]1 + hydrogen atom ([H]) | 76.2 |
| C-H | Oc1nc(S)[c][nH]1 + hydrogen atom ([H]) | 116.3 |
| N-H | OC1=NC(S)=C[N]1 + hydrogen atom ([H]) | 81.8 |

### Oc1ncc[nH]1

| bond | radicals formed | bond dissociation enthalpy (kcal/mol) |
| --- | --- | --- |
| C-O | hydroxyl radical ([OH]) + [c]1ncc[nH]1 | 119.3 |
| O-H | [O]c1ncc[nH]1 + hydrogen atom ([H]) | 78.2 |
| C-H | Oc1n[c]c[nH]1 + hydrogen atom ([H]) | 118.2 |
| C-H | Oc1nc[c][nH]1 + hydrogen atom ([H]) | 120.8 |
| N-H | OC1=NC=C[N]1 + hydrogen atom ([H]) | 87.5 |